Computed positions (bohr) and forces (hartree/bohr, ±0.00018), distorted molecules. Atoms in the order of the SMILES, hydrogens last

CS[C@@H](O)[C@@H](O)CB(O)O

Energy above the relaxed shape: 0.0087 hartree

atom x y z Fx Fy Fz
C1 -0.464 -4.278 -3.734 -0.0002 -0.0002 -0.0003
S2 -1.044 -2.522 -0.877 0.0001 0.0003 0.0001
C3 -0.288 0.561 -2.075 -0.0004 -0.0001 -0.0001
O4 -2.208 1.277 -3.833 0.0000 0.0002 0.0000
C5 -0.151 2.527 0.029 0.0018 0.0002 -0.0005
O6 -2.552 2.771 1.219 0.0003 -0.0012 0.0020
C7 1.854 1.985 2.013 -0.0026 0.0004 -0.0001
B8 1.222 -0.048 4.121 0.0258 -0.0041 -0.0004
O9 -1.016 -0.529 5.155 -0.0738 0.0403 -0.0331
O10 3.205 -1.324 5.163 0.0115 -0.0007 -0.0019
H11 -1.671 -3.588 -5.245 0.0001 -0.0001 0.0002
H12 -0.930 -6.238 -3.333 0.0001 0.0002 0.0000
H13 1.515 -4.155 -4.280 0.0000 0.0000 0.0000
H14 1.544 0.458 -3.025 0.0001 0.0001 0.0001
H15 -1.544 2.610 -4.875 -0.0001 -0.0001 0.0001
H16 0.294 4.316 -0.924 -0.0004 -0.0001 0.0001
H17 -3.801 2.707 -0.104 -0.0005 -0.0004 0.0001
H18 2.244 3.751 3.018 0.0000 0.0001 0.0000
H19 3.616 1.480 1.066 -0.0004 -0.0005 0.0006
H20 -2.345 0.556 4.119 0.0390 -0.0353 0.0342
H21 2.641 -2.417 6.497 -0.0003 0.0011 -0.0012

CNC(=O)Cc1cccs1

Energy above the relaxed shape: 0.0551 hartree

atom x y z Fx Fy Fz
C1 3.989 -3.582 1.998 0.0315 0.0354 0.0268
N2 2.457 -1.551 1.018 -0.0345 -0.0217 0.0113
C3 3.326 0.117 -0.609 -0.1037 0.0445 -0.0101
O4 5.374 0.373 -1.264 0.1397 0.0013 -0.0324
C5 1.469 2.177 -1.853 -0.0489 -0.0821 0.1297
C6 -1.211 1.529 -1.209 -0.0149 0.0035 -0.0289
C7 -2.774 2.473 0.595 -0.0019 0.0079 0.0466
C8 -5.285 1.536 0.724 0.0188 -0.0481 -0.0942
C9 -5.646 -0.120 -1.492 -0.0181 0.0299 0.0545
S10 -2.945 -0.443 -3.109 0.0070 -0.0058 -0.0144
H11 3.713 -3.533 4.094 0.0042 -0.0112 -0.0174
H12 3.584 -5.390 1.177 -0.0013 -0.0077 -0.0032
H13 6.020 -2.943 1.630 -0.0276 -0.0163 0.0033
H14 0.549 -1.637 1.160 0.0061 -0.0014 0.0030
H15 1.861 2.109 -3.625 0.0236 0.0019 -0.1143
H16 1.844 3.834 -0.957 0.0187 0.0502 0.0188
H17 -2.015 3.620 2.128 -0.0018 0.0035 -0.0066
H18 -6.802 1.971 1.905 -0.0144 0.0097 0.0202
H19 -7.419 -1.031 -2.130 0.0175 0.0063 0.0073

CC(C)c1ccc(OO)cc1

Energy above the relaxed shape: 0.0416 hartree

atom x y z Fx Fy Fz
C1 3.565 0.261 -3.715 0.0570 0.0338 -0.0330
C2 3.341 -0.488 -1.084 -0.0321 -0.0781 0.0484
C3 5.046 0.809 0.822 0.0085 0.0307 -0.0212
C4 0.593 -0.363 -0.213 -0.0079 0.0547 -0.0092
C5 -0.830 -2.327 0.503 0.0012 -0.0588 0.0086
C6 -3.386 -2.215 1.311 0.0282 0.0134 -0.0093
C7 -4.530 0.043 1.373 0.0350 0.0567 -0.0311
O8 -6.883 0.638 1.988 -0.0389 -0.0051 0.0202
O9 -8.252 -1.589 2.864 0.0146 -0.0194 -0.0939
C10 -3.200 2.304 0.449 0.0074 -0.0833 0.0257
C11 -0.737 2.031 -0.208 0.0105 -0.0187 -0.0081
H12 2.365 -0.585 -5.117 -0.0065 -0.0120 0.0024
H13 3.234 2.294 -3.844 0.0009 0.0028 -0.0037
H14 5.643 -0.019 -4.294 -0.0300 0.0041 0.0020
H15 3.727 -2.667 -1.005 -0.0006 0.0352 0.0013
H16 6.997 0.536 0.333 0.0121 -0.0032 -0.0063
H17 4.915 0.265 2.762 -0.0124 -0.0092 0.0096
H18 4.782 2.893 0.729 -0.0022 -0.0111 0.0019
H19 0.094 -4.226 0.426 -0.0114 0.0153 0.0034
H20 -4.406 -3.775 1.857 -0.0154 -0.0364 0.0101
H21 -8.482 -1.247 4.500 -0.0094 0.0241 0.0871
H22 -4.022 4.016 0.729 -0.0248 0.0481 -0.0018
H23 0.133 3.674 -0.930 0.0160 0.0164 -0.0031

C=CCO/C=C\[N+](=O)[O-]

Energy above the relaxed shape: 0.0240 hartree

atom x y z Fx Fy Fz
C1 -1.776 3.476 3.959 -0.0143 -0.0228 -0.2108
C2 -2.427 1.350 2.514 0.0115 0.0359 0.0511
C3 -2.631 1.176 -0.293 0.0025 0.0065 0.0032
O4 -1.049 -0.799 -1.290 -0.0005 0.0002 0.0010
C5 1.415 -0.343 -1.117 0.0008 -0.0003 -0.0003
C6 3.280 -1.892 -1.849 -0.0012 -0.0002 0.0000
N7 2.926 -4.358 -2.925 -0.0009 0.0002 0.0002
O8 4.862 -5.480 -3.543 0.0002 -0.0002 -0.0001
O9 0.781 -5.189 -3.159 0.0007 0.0002 -0.0001
H10 -1.688 3.545 5.753 0.0057 0.0034 0.1267
H11 -1.367 5.182 2.684 -0.0044 -0.0204 0.0309
H12 -2.839 -0.362 3.558 -0.0010 -0.0035 -0.0027
H13 -2.148 2.973 -1.184 0.0002 0.0003 -0.0006
H14 -4.523 0.633 -0.878 0.0000 0.0002 0.0010
H15 1.966 1.460 -0.313 0.0001 0.0003 0.0002
H16 5.230 -1.361 -1.669 0.0006 0.0003 0.0000

Nc1ccc([C@H]2C=C[C@@H](F)C=C2)cc1

Energy above the relaxed shape: 0.0773 hartree

atom x y z Fx Fy Fz
N1 5.705 3.419 -5.511 -0.0053 -0.0512 0.0672
C2 3.509 2.463 -3.909 0.1045 0.0079 -0.0482
C3 1.250 3.628 -4.255 -0.0219 0.0047 0.0178
C4 -0.597 2.967 -2.550 -0.0236 -0.0169 -0.0220
C5 -0.192 0.903 -0.913 -0.1912 0.0916 0.0064
C6 -2.527 0.199 0.876 0.0152 -0.0279 -0.0052
C7 -3.136 -2.594 0.628 0.0037 0.0026 -0.0546
C8 -3.030 -4.375 2.364 -0.0360 -0.0022 0.0295
C9 -2.851 -3.728 5.108 0.1248 0.0373 -0.0725
F10 -0.658 -5.212 5.817 -0.0118 -0.0031 0.0139
C11 -1.833 -1.027 5.370 -0.0216 -0.0017 0.0488
C12 -1.842 0.731 3.562 -0.0055 -0.0096 -0.0052
C13 1.934 -0.073 -0.732 0.1584 -0.1177 0.0620
C14 4.030 0.565 -2.156 -0.0139 0.0234 -0.0194
H15 7.082 1.995 -5.578 -0.0209 0.0244 -0.0060
H16 5.229 4.043 -7.177 -0.0102 0.0057 -0.0296
H17 0.961 5.000 -5.719 0.0003 0.0045 -0.0018
H18 -2.520 3.602 -2.891 0.0028 0.0055 0.0076
H19 -4.252 1.192 0.280 0.0098 0.0057 0.0002
H20 -3.521 -3.221 -1.364 0.0057 0.0070 0.0196
H21 -3.505 -6.332 2.022 0.0030 -0.0003 -0.0078
H22 -4.235 -4.195 6.289 -0.0603 -0.0194 0.0452
H23 -1.360 -0.564 7.437 -0.0029 -0.0027 -0.0365
H24 -1.283 2.626 3.889 0.0084 0.0136 0.0098
H25 2.264 -1.574 0.761 -0.0066 0.0149 -0.0186
H26 5.863 -0.334 -1.958 -0.0048 0.0038 -0.0007

O=C(/C=C\[C@@H](O)[C@@H]1CO1)C1CCC1

Energy above the relaxed shape: 0.0060 hartree

atom x y z Fx Fy Fz
O1 1.525 1.296 1.325 0.0000 0.0000 -0.0005
C2 0.417 1.254 -0.695 0.0001 0.0003 0.0014
C3 -1.964 -0.169 -1.065 -0.0017 -0.0009 -0.0014
C4 -3.452 -0.977 0.816 -0.0417 -0.0232 -0.0113
C5 -3.010 -0.688 3.594 -0.0026 -0.0013 0.0004
O6 -5.401 -0.824 4.783 0.0004 0.0003 -0.0004
C7 -1.294 -2.770 4.563 0.0004 0.0000 -0.0002
C8 -2.317 -5.237 5.239 0.0001 -0.0004 0.0004
O9 -1.706 -3.407 7.158 -0.0001 -0.0001 -0.0004
C10 1.415 2.595 -2.986 0.0003 -0.0002 -0.0002
C11 2.516 0.879 -5.109 0.0000 -0.0001 -0.0002
C12 4.617 2.873 -5.473 0.0001 -0.0001 0.0004
C13 3.995 3.919 -2.819 -0.0003 0.0000 -0.0003
H14 -2.557 -0.477 -3.000 0.0001 0.0000 0.0000
H15 -5.370 -2.045 0.315 0.0454 0.0252 0.0121
H16 -2.089 1.117 3.993 -0.0001 -0.0001 -0.0006
H17 -5.064 -1.181 6.536 0.0002 -0.0001 0.0007
H18 0.668 -2.593 4.014 -0.0003 -0.0001 0.0000
H19 -1.093 -6.875 5.214 -0.0002 0.0004 0.0000
H20 -4.319 -5.578 5.006 0.0001 0.0000 0.0000
H21 -0.049 3.822 -3.763 -0.0002 0.0001 -0.0001
H22 1.305 0.435 -6.708 0.0000 0.0001 0.0002
H23 3.266 -0.868 -4.316 0.0000 0.0000 0.0000
H24 4.115 4.215 -6.948 -0.0001 0.0001 -0.0002
H25 6.523 2.184 -5.808 -0.0001 0.0001 0.0000
H26 4.004 5.955 -2.556 0.0000 -0.0001 0.0000
H27 5.136 3.040 -1.352 0.0001 0.0000 0.0001